## Conformers (calculated, gas phase, atoms numbered as in the SMILES, hydrogens last, from a machine-learned potential, ±0.4 kJ/mol)

### COC(=O)CC[C@H](Br)CC#N

conformer: shape | energy above the lowest (kJ/mol)
- 1: C1-O2-C3-O4 0°; O2-C3-C5-C6 179°; C3-C5-C6-C7 -66°; C5-C6-C7-Br8 -64°; C6-C7-C9-C10 55° | 0.0
- 2: C1-O2-C3-O4 5°; O2-C3-C5-C6 173°; C3-C5-C6-C7 -84°; C5-C6-C7-Br8 -176°; C6-C7-C9-C10 -77° | 4.7
- 3: C1-O2-C3-O4 0°; O2-C3-C5-C6 107°; C3-C5-C6-C7 57°; C5-C6-C7-Br8 177°; C6-C7-C9-C10 48° | 4.8
- 4: C1-O2-C3-O4 0°; O2-C3-C5-C6 -176°; C3-C5-C6-C7 -173°; C5-C6-C7-Br8 67°; C6-C7-C9-C10 -56° | 6.8
- 5: C1-O2-C3-O4 1°; O2-C3-C5-C6 -171°; C3-C5-C6-C7 85°; C5-C6-C7-Br8 66°; C6-C7-C9-C10 -171° | 7.7

### COC(=O)CC[C@H](Br)OC

- 1: C1-O2-C3-O4 0°; O2-C3-C5-C6 -180°; C3-C5-C6-C7 -65°; C5-C6-C7-Br8 -60°; C6-C7-O9-C10 -168° | 0.0
- 2: C1-O2-C3-O4 0°; O2-C3-C5-C6 -177°; C3-C5-C6-C7 65°; C5-C6-C7-Br8 178°; C6-C7-O9-C10 -170° | 0.8
- 3: C1-O2-C3-O4 0°; O2-C3-C5-C6 102°; C3-C5-C6-C7 64°; C5-C6-C7-Br8 -177°; C6-C7-O9-C10 -165° | 4.5
- 4: C1-O2-C3-O4 -1°; O2-C3-C5-C6 178°; C3-C5-C6-C7 -173°; C5-C6-C7-Br8 -62°; C6-C7-O9-C10 -169° | 5.6
- 5: C1-O2-C3-O4 3°; O2-C3-C5-C6 120°; C3-C5-C6-C7 -71°; C5-C6-C7-Br8 -172°; C6-C7-O9-C10 -167° | 7.3

### COC(=O)CC[C@H](Br)c1ccc([N+](=O)[O-])cc1

- 1: C1-O2-C3-O4 0°; O2-C3-C5-C6 177°; C3-C5-C6-C7 -65°; C5-C6-C7-Br8 -62°; C6-C7-C9-C10 62° | 0.0
- 2: C1-O2-C3-O4 1°; O2-C3-C5-C6 -178°; C3-C5-C6-C7 63°; C5-C6-C7-Br8 176°; C6-C7-C9-C10 -114° | 1.5
- 3: C1-O2-C3-O4 -1°; O2-C3-C5-C6 -154°; C3-C5-C6-C7 81°; C5-C6-C7-Br8 70°; C6-C7-C9-C10 86° | 4.4
- 4: C1-O2-C3-O4 -1°; O2-C3-C5-C6 176°; C3-C5-C6-C7 -179°; C5-C6-C7-Br8 -65°; C6-C7-C9-C10 -134° | 6.5

### COC(=O)CCCBr

- 1: C1-O2-C3-O4 0°; O2-C3-C5-C6 175°; C3-C5-C6-C7 -67°; C5-C6-C7-Br8 -64° | 0.0
- 2: C1-O2-C3-O4 0°; O2-C3-C5-C6 -178°; C3-C5-C6-C7 70°; C5-C6-C7-Br8 176° | 4.5
- 3: C1-O2-C3-O4 0°; O2-C3-C5-C6 179°; C3-C5-C6-C7 180°; C5-C6-C7-Br8 180° | 7.1
- 4: C1-O2-C3-O4 -1°; O2-C3-C5-C6 -88°; C3-C5-C6-C7 -176°; C5-C6-C7-Br8 -65° | 7.8
- 5: C1-O2-C3-O4 0°; O2-C3-C5-C6 -87°; C3-C5-C6-C7 -64°; C5-C6-C7-Br8 -179° | 8.2

### CO[C@H](Br)CCBr

- 1: C1-O2-C3-Br4 -72°; O2-C3-C5-C6 -59°; C3-C5-C6-Br7 -63° | 0.0
- 2: C1-O2-C3-Br4 -71°; O2-C3-C5-C6 -177°; C3-C5-C6-Br7 63° | 1.2
- 3: C1-O2-C3-Br4 -70°; O2-C3-C5-C6 55°; C3-C5-C6-Br7 -179° | 3.9
- 4: C1-O2-C3-Br4 -70°; O2-C3-C5-C6 -62°; C3-C5-C6-Br7 -178° | 5.6
- 5: C1-O2-C3-Br4 -71°; O2-C3-C5-C6 -177°; C3-C5-C6-Br7 174° | 6.7